Conformers (computed, isolated molecules, atoms numbered as in the SMILES, hydrogens last, machine-learned potential, ±0.1 kcal/mol):

CC[C@H](C(C)=O)[C@@H](c1ccncn1)[C@H]1CCCNC1

{"conformer": "1", "shape": "C1-C2-C3-C4 68°; C2-C3-C4-C5 86°; C2-C3-C7-C8 180°; C3-C7-C8-C9 -132°; C3-C7-C14-C15 179°; C7 on C14 equatorial", "energy_above_the_lowest_kcal_per_mol": 0.00}
{"conformer": "2", "shape": "C1-C2-C3-C4 -65°; C2-C3-C4-C5 -30°; C2-C3-C7-C8 61°; C3-C7-C8-C9 -108°; C3-C7-C14-C15 55°; C7 on C14 axial", "energy_above_the_lowest_kcal_per_mol": 1.52}
{"conformer": "3", "shape": "C1-C2-C3-C4 -68°; C2-C3-C4-C5 158°; C2-C3-C7-C8 -82°; C3-C7-C8-C9 96°; C3-C7-C14-C15 56°; C7 on C14 axial", "energy_above_the_lowest_kcal_per_mol": 1.95}
{"conformer": "4", "shape": "C1-C2-C3-C4 -51°; C2-C3-C4-C5 -69°; C2-C3-C7-C8 179°; C3-C7-C8-C9 -126°; C3-C7-C14-C15 -179°; C7 on C14 equatorial", "energy_above_the_lowest_kcal_per_mol": 2.92}
{"conformer": "5", "shape": "C1-C2-C3-C4 75°; C2-C3-C4-C5 165°; C2-C3-C7-C8 79°; C3-C7-C8-C9 -124°; C3-C7-C14-C15 54°; C7 on C14 equatorial", "energy_above_the_lowest_kcal_per_mol": 4.95}

CC[C@H](C(C)=O)S(=O)(=O)C[C@](C)(C=O)C1CCNCC1

{"conformer": "1", "shape": "C1-C2-C3-C4 -67°; C2-C3-C4-C5 149°; C2-C3-S7-O8 -51°; C3-S7-C10-C11 152°; S7-C10-C11-C12 47°; C11 on C15 equatorial", "energy_above_the_lowest_kcal_per_mol": 0.00}
{"conformer": "2", "shape": "C1-C2-C3-C4 -69°; C2-C3-C4-C5 139°; C2-C3-S7-O8 170°; C3-S7-C10-C11 156°; S7-C10-C11-C12 60°; C11 on C15 equatorial", "energy_above_the_lowest_kcal_per_mol": 0.59}
{"conformer": "3", "shape": "C1-C2-C3-C4 -67°; C2-C3-C4-C5 -37°; C2-C3-S7-O8 71°; C3-S7-C10-C11 154°; S7-C10-C11-C12 52°; C11 on C15 equatorial", "energy_above_the_lowest_kcal_per_mol": 1.25}
{"conformer": "4", "shape": "C1-C2-C3-C4 -56°; C2-C3-C4-C5 -67°; C2-C3-S7-O8 166°; C3-S7-C10-C11 161°; S7-C10-C11-C12 60°; C11 on C15 equatorial", "energy_above_the_lowest_kcal_per_mol": 4.44}
{"conformer": "5", "shape": "C1-C2-C3-C4 -59°; C2-C3-C4-C5 -72°; C2-C3-S7-O8 168°; C3-S7-C10-C11 161°; S7-C10-C11-C12 126°; C11 on C15 equatorial", "energy_above_the_lowest_kcal_per_mol": 5.55}

CC[C@H](C(C)=O)c1c(N)ccc2c1CCS2

{"conformer": "1", "shape": "C1-C2-C3-C4 -172°; C2-C3-C4-C5 154°; C2-C3-C7-C8 64°; C7-C8-N9-H26 32°; hydrogen bond N9-H···O6 2.03 Å", "energy_above_the_lowest_kcal_per_mol": 0.00}
{"conformer": "2", "shape": "C1-C2-C3-C4 -65°; C2-C3-C4-C5 152°; C2-C3-C7-C8 63°; C7-C8-N9-H26 32°; hydrogen bond N9-H···O6 2.01 Å", "energy_above_the_lowest_kcal_per_mol": 0.29}
{"conformer": "3", "shape": "C1-C2-C3-C4 -170°; C2-C3-C4-C5 -176°; C2-C3-C7-C8 -110°; C7-C8-N9-H26 48°", "energy_above_the_lowest_kcal_per_mol": 1.27}
{"conformer": "4", "shape": "C1-C2-C3-C4 -71°; C2-C3-C4-C5 178°; C2-C3-C7-C8 77°; C7-C8-N9-H26 -33°", "energy_above_the_lowest_kcal_per_mol": 1.43}
{"conformer": "5", "shape": "C1-C2-C3-C4 -176°; C2-C3-C4-C5 -180°; C2-C3-C7-C8 -115°; C7-C8-N9-H26 -44°", "energy_above_the_lowest_kcal_per_mol": 2.42}

CC[C@](C)(C#COC)O[C@H]([P@](C)c1cncnn1)C(F)(F)F

{"conformer": "1", "shape": "C1-C2-C3-C4 61°; C2-C3-O9-C10 168°; C3-O9-C10-P11 -118°; O9-C10-P11-C12 126°; C10-P11-C13-C14 -71°", "energy_above_the_lowest_kcal_per_mol": 0.00}
{"conformer": "2", "shape": "C1-C2-C3-C4 60°; C2-C3-O9-C10 162°; C3-O9-C10-P11 -105°; O9-C10-P11-C12 -91°; C10-P11-C13-C14 125°", "energy_above_the_lowest_kcal_per_mol": 1.65}
{"conformer": "3", "shape": "C1-C2-C3-C4 -59°; C2-C3-O9-C10 149°; C3-O9-C10-P11 -125°; O9-C10-P11-C12 73°; C10-P11-C13-C14 -91°", "energy_above_the_lowest_kcal_per_mol": 3.24}
{"conformer": "4", "shape": "C1-C2-C3-C4 -59°; C2-C3-O9-C10 165°; C3-O9-C10-P11 -106°; O9-C10-P11-C12 -92°; C10-P11-C13-C14 -65°", "energy_above_the_lowest_kcal_per_mol": 3.60}
{"conformer": "5", "shape": "C1-C2-C3-C4 170°; C2-C3-O9-C10 139°; C3-O9-C10-P11 -160°; O9-C10-P11-C12 146°; C10-P11-C13-C14 -84°", "energy_above_the_lowest_kcal_per_mol": 4.28}

CC[C@](C)(C#COC)O[C@H]([P@@](C)c1cncnn1)C(F)(F)F

{"conformer": "1", "shape": "C1-C2-C3-C4 179°; C2-C3-O9-C10 175°; C3-O9-C10-P11 -118°; O9-C10-P11-C12 10°; C10-P11-C13-C14 61°", "energy_above_the_lowest_kcal_per_mol": 0.00}
{"conformer": "2", "shape": "C1-C2-C3-C4 -179°; C2-C3-O9-C10 169°; C3-O9-C10-P11 -129°; O9-C10-P11-C12 55°; C10-P11-C13-C14 127°", "energy_above_the_lowest_kcal_per_mol": 0.33}
{"conformer": "3", "shape": "C1-C2-C3-C4 -60°; C2-C3-O9-C10 128°; C3-O9-C10-P11 -133°; O9-C10-P11-C12 -41°; C10-P11-C13-C14 -117°", "energy_above_the_lowest_kcal_per_mol": 0.59}
{"conformer": "4", "shape": "C1-C2-C3-C4 -59°; C2-C3-O9-C10 161°; C3-O9-C10-P11 -129°; O9-C10-P11-C12 54°; C10-P11-C13-C14 129°", "energy_above_the_lowest_kcal_per_mol": 1.00}
{"conformer": "5", "shape": "C1-C2-C3-C4 -56°; C2-C3-O9-C10 -161°; C3-O9-C10-P11 -103°; O9-C10-P11-C12 -17°; C10-P11-C13-C14 -138°", "energy_above_the_lowest_kcal_per_mol": 2.03}

CC[C@](C)(C#COC)O[C@@H]([P@](C)c1cncnn1)C(F)(F)F

{"conformer": "1", "shape": "C1-C2-C3-C4 61°; C2-C3-O9-C10 113°; C3-O9-C10-P11 133°; O9-C10-P11-C12 39°; C10-P11-C13-C14 120°", "energy_above_the_lowest_kcal_per_mol": 0.00}
{"conformer": "2", "shape": "C1-C2-C3-C4 179°; C2-C3-O9-C10 156°; C3-O9-C10-P11 128°; O9-C10-P11-C12 29°; C10-P11-C13-C14 -75°", "energy_above_the_lowest_kcal_per_mol": 1.85}
{"conformer": "3", "shape": "C1-C2-C3-C4 64°; C2-C3-O9-C10 74°; C3-O9-C10-P11 110°; O9-C10-P11-C12 166°; C10-P11-C13-C14 -67°", "energy_above_the_lowest_kcal_per_mol": 2.23}
{"conformer": "4", "shape": "C1-C2-C3-C4 158°; C2-C3-O9-C10 90°; C3-O9-C10-P11 122°; O9-C10-P11-C12 40°; C10-P11-C13-C14 -90°", "energy_above_the_lowest_kcal_per_mol": 2.72}
{"conformer": "5", "shape": "C1-C2-C3-C4 -64°; C2-C3-O9-C10 163°; C3-O9-C10-P11 107°; O9-C10-P11-C12 171°; C10-P11-C13-C14 -66°", "energy_above_the_lowest_kcal_per_mol": 3.64}